Effects of one substituent, calculated (gas phase, 298.15 K, ±2 kJ/mol)

**Bond dissociation enthalpy**

substituent: molecule; product; bond dissociation enthalpy (kJ/mol)
nitro: O=[N+]([O-])c1ccc2c(S)c[nH]c2c1; O=[N+]([O-])c1ccc2c(S)[c][nH]c2c1 + [H]; 504
trifluoromethyl: FC(F)(F)c1ccc2c(S)c[nH]c2c1; FC(F)(F)c1ccc2c(S)[c][nH]c2c1 + [H]; 504
acetyl: CC(=O)c1ccc2c(S)c[nH]c2c1; CC(=O)c1ccc2c(S)[c][nH]c2c1 + [H]; 502
chloro: Sc1c[nH]c2cc(Cl)ccc12; Sc1[c][nH]c2cc(Cl)ccc12 + [H]; 503
hydroxy: Oc1ccc2c(S)c[nH]c2c1; Oc1ccc2c(S)[c][nH]c2c1 + [H]; 492
formyl: O=Cc1ccc2c(S)c[nH]c2c1; O=Cc1ccc2c(S)[c][nH]c2c1 + [H]; 500
acetoxy: CC(=O)Oc1ccc2c(S)c[nH]c2c1; CC(=O)Oc1ccc2c(S)[c][nH]c2c1 + [H]; 503
carboxy: O=C(O)c1ccc2c(S)c[nH]c2c1; O=C(O)c1ccc2c(S)[c][nH]c2c1 + [H]; 503
phenyl: Sc1c[nH]c2cc(-c3ccccc3)ccc12; Sc1[c][nH]c2cc(-c3ccccc3)ccc12 + [H]; 503
methoxycarbonyl: COC(=O)c1ccc2c(S)c[nH]c2c1; COC(=O)c1ccc2c(S)[c][nH]c2c1 + [H]; 503
mercapto: Sc1ccc2c(S)c[nH]c2c1; Sc1ccc2c(S)[c][nH]c2c1 + [H]; 494
amino: Nc1ccc2c(S)c[nH]c2c1; Nc1ccc2c(S)[c][nH]c2c1 + [H]; 487
vinyl: C=Cc1ccc2c(S)c[nH]c2c1; C=Cc1ccc2c(S)[c][nH]c2c1 + [H]; 493
ethyl: CCc1ccc2c(S)c[nH]c2c1; CCc1ccc2c(S)[c][nH]c2c1 + [H]; 501
ethynyl: C#Cc1ccc2c(S)c[nH]c2c1; C#Cc1ccc2c(S)[c][nH]c2c1 + [H]; 496
methyl: Cc1ccc2c(S)c[nH]c2c1; Cc1ccc2c(S)[c][nH]c2c1 + [H]; 495
fluoro: Fc1ccc2c(S)c[nH]c2c1; Fc1ccc2c(S)[c][nH]c2c1 + [H]; 497
methoxy: COc1ccc2c(S)c[nH]c2c1; COc1ccc2c(S)[c][nH]c2c1 + [H]; 490
H: Sc1c[nH]c2ccccc12; Sc1[c][nH]c2ccccc12 + [H]; 496
hydroxymethyl: OCc1ccc2c(S)c[nH]c2c1; OCc1ccc2c(S)[c][nH]c2c1 + [H]; 495

**Deprotonation enthalpy**

substituent: molecule; product; deprotonation enthalpy (kJ/mol)
trifluoromethoxy: C=CC(OC(=O)CC(F)F)OC(F)(F)F; C=CC(OC(=O)[CH-]C(F)F)OC(F)(F)F; 1431
H: C=CCOC(=O)CC(F)F; C=CCOC(=O)[CH-]C(F)F; 1472
trimethylsilyl: C=CC(OC(=O)CC(F)F)[Si](C)(C)C; C=CC(OC(=O)[CH-]C(F)F)[Si](C)(C)C; 1469
amino: C=CC(N)OC(=O)CC(F)F; C=CC(N)OC(=O)[CH-]C(F)F; 1460
chloromethyl: C=CC(CCl)OC(=O)CC(F)F; C=CC(CCl)OC(=O)[CH-]C(F)F; 1450
fluoro: C=CC(F)OC(=O)CC(F)F; C=CC(F)OC(=O)[CH-]C(F)F; 1442
trifluoromethyl: C=CC(OC(=O)CC(F)F)C(F)(F)F; C=CC(OC(=O)[CH-]C(F)F)C(F)(F)F; 1439

**Imine formation with methylamine with CN**

substituent: molecule; product; reaction enthalpy (kJ/mol)
fluoro: CCC(=O)CF; CCC(CF)=NC + O; 2
cyanomethyl: CCC(=O)CCC#N; CCC(CCC#N)=NC + O; 0
4-nitrophenyl: CCC(=O)Cc1ccc([N+](=O)[O-])cc1; CCC(Cc1ccc([N+](=O)[O-])cc1)=NC + O; -1
acetamido: CCC(=O)CNC(C)=O; CCC(CNC(C)=O)=NC + O; -2
acetoxy: CCC(=O)COC(C)=O; CCC(COC(C)=O)=NC + O; 6
vinyl: C=CCC(=O)CC; C=CCC(CC)=NC + O; 0
methyl: CCC(=O)CC; CCC(CC)=NC + O; 7
carboxy: CCC(=O)CC(=O)O; CCC(CC(=O)O)=NC + O; -10
H: CCC(C)=O; CCC(C)=NC + O; 1
trifluoromethyl: CCC(=O)CC(F)(F)F; CCC(CC(F)(F)F)=NC + O; -2
hydroxy: CCC(=O)CO; CCC(CO)=NC + O; -3
methylsulfonyl: CCC(=O)CS(C)(=O)=O; CCC(CS(C)(=O)=O)=NC + O; -3